Reaction enthalpies from bond strengths, calculated (gas phase, 298.15 K, bond dissociation enthalpies in kJ/mol, machine-learned potential, ±2 kJ/mol)

CC(=O)OOCC(F)(F)F + [H][H] -> CC(=O)O + OCC(F)(F)F
Broken: O-O in CC(=O)OOCC(F)(F)F 148, H-H in [H][H] 435
Formed: O-H in CC(=O)O 457, O-H in OCC(F)(F)F 450
ΔH = 583 - 907 = -324 kJ/mol